Effects of one substituent, calculated (isolated molecules, 298.15 K, ±0.6 kcal/mol)

**Bond dissociation enthalpy**

| substituent | molecule | product | bond dissociation enthalpy (kcal/mol) |
| --- | --- | --- | --- |
| formyl | CS(=O)(=O)c1cccc(C(=O)OCC=O)c1 | CS(=O)(=O)c1c[c]ccc1 + O=[C]OCC=O | 109.2 |
| ethynyl | C#CCOC(=O)c1cccc(S(C)(=O)=O)c1 | C#CCO[C]=O + CS(=O)(=O)c1c[c]ccc1 | 107.9 |
| acetamido | CC(=O)NCOC(=O)c1cccc(S(C)(=O)=O)c1 | CC(=O)NCO[C]=O + CS(=O)(=O)c1c[c]ccc1 | 108.1 |
| chloro | CS(=O)(=O)c1cccc(C(=O)OCCl)c1 | CS(=O)(=O)c1c[c]ccc1 + O=[C]OCCl | 108.1 |
| mercapto | CS(=O)(=O)c1cccc(C(=O)OCS)c1 | CS(=O)(=O)c1c[c]ccc1 + O=[C]OCS | 108.2 |

| substituent | molecule | product | bond dissociation enthalpy (kcal/mol) |
| --- | --- | --- | --- |
| chloro | C#CCNC(=O)c1cccc(Cl)c1 | C#CCN[C]=O + Clc1c[c]ccc1 | 101.2 |
| aminomethyl | C#CCNC(=O)c1cccc(CN)c1 | C#CCN[C]=O + NCc1c[c]ccc1 | 102.0 |
| vinyl | C#CCNC(=O)c1cccc(C=C)c1 | C#CCN[C]=O + C=Cc1c[c]ccc1 | 101.6 |
| hydroxy | C#CCNC(=O)c1cccc(O)c1 | C#CCN[C]=O + Oc1c[c]ccc1 | 102.1 |
| trifluoromethyl | C#CCNC(=O)c1cccc(C(F)(F)F)c1 | C#CCN[C]=O + FC(F)(F)c1c[c]ccc1 | 101.6 |

**Deprotonation enthalpy**

| substituent | molecule | product | deprotonation enthalpy (kcal/mol) |
| --- | --- | --- | --- |
| acetyl | C=CC(O)(C#N)CC(C)=O | C=CC([O-])(C#N)CC(C)=O | 345.6 |
| bromo | C=CC(O)(C#N)CBr | C=CC([O-])(C#N)CBr | 342.6 |
| nitro | C=CC(O)(C#N)C[N+](=O)[O-] | C=CC([O-])(C#N)C[N+](=O)[O-] | 339.4 |
| phenyl | C=CC(O)(C#N)Cc1ccccc1 | C=CC([O-])(C#N)Cc1ccccc1 | 349.3 |
| fluoro | C=CC(O)(C#N)CF | C=CC([O-])(C#N)CF | 346.2 |